## Isomers of C7H10O2 (computed, isolated molecules, 298.15 K, from a machine-learned potential, ±0.8 kJ/mol)

{"isomer": "O/C=C(\\C1CC1)[C@@H]1CO1", "delta_h_relative_to_the_lowest_isomer_listed_kj_per_mol": 10.1}
{"isomer": "O/C=C(/C1CC1)[C@@H]1CO1", "delta_h_relative_to_the_lowest_isomer_listed_kj_per_mol": 0.0}